**Conformers, computed (gas phase, atoms numbered as in the SMILES, hydrogens last, from a machine-learned potential, ±0.1 kcal/mol)**

C[Si](C)(CN)N(C(=O)O)[C@@]1(OC(F)(F)F)OCC[C@H]1NC(N)=O:

conformer: shape, energy above the lowest (kcal/mol)
- 1: C1-Si2-C4-N5 148°; Si2-C4-N5-H32 -82°; C1-Si2-N6-C7 -81°; Si2-N6-C7-O8 13°; N6-C7-O9-H34 -176°; hydrogen bond N5-H···O8 2.22 Å; hydrogen bond N22-H···N5 2.05 Å, 0.00
- 2: C1-Si2-C4-N5 -14°; Si2-C4-N5-H32 -173°; C1-Si2-N6-C7 -162°; Si2-N6-C7-O8 -19°; N6-C7-O9-H34 177°, 0.80
- 3: C1-Si2-C4-N5 86°; Si2-C4-N5-H32 69°; C1-Si2-N6-C7 176°; Si2-N6-C7-O8 4°; N6-C7-O9-H34 -175°, 1.23
- 4: C1-Si2-C4-N5 55°; Si2-C4-N5-H32 -61°; C1-Si2-N6-C7 -59°; Si2-N6-C7-O8 -7°; N6-C7-O9-H34 169°, 2.67
- 5: C1-Si2-C4-N5 26°; Si2-C4-N5-H32 -55°; C1-Si2-N6-C7 90°; Si2-N6-C7-O8 145°; N6-C7-O9-H34 173°; hydrogen bond N20-H···O8 1.99 Å, 4.64

COc1nnccc1C=O:

- 1: C1-O2-C3-N4 0°; C7-C8-C9-O10 0°, 0.00
- 2: C1-O2-C3-N4 0°; C7-C8-C9-O10 -180°, 2.95